Proton affinities (calculated, isolated molecules, 298.15 K, machine-learned potential, ±0.5 kcal/mol)

**CC(C)CS**

ion formed    atom  proton affinity (kcal/mol)
CC(C)C[SH2+]  S     191.8

**N#Cc1ccc(CCO)cc1**

ion formed             atom  proton affinity (kcal/mol)
[NH+]#Cc1ccc(CCO)cc1   N     198.4
N#Cc1ccc(CC[OH2+])cc1  O     185.8

**C=CN1CCC(N)CC1=O**

ion formed             atom  proton affinity (kcal/mol)
C=CN1CCC(N)CC1=[OH+]   O     219.1
C=CN1CCC([NH3+])CC1=O  N     213.8